Calculated effects of one substituent (gas phase, 298.15 K, from a machine-learned potential, ±0.5 kcal/mol):

Bond dissociation enthalpy:

substituent: molecule; product; bond dissociation enthalpy (kcal/mol)
phenyl: CC(Cc1ccccc1)CC(C)(C)C; [CH2]C(Cc1ccccc1)CC(C)(C)C + [H]; 100.7
amino: CC(CN)CC(C)(C)C; [CH2]C(CN)CC(C)(C)C + [H]; 100.8
acetyl: CC(=O)CC(C)CC(C)(C)C; [CH2]C(CC(C)=O)CC(C)(C)C + [H]; 100.9
benzyl: CC(CCc1ccccc1)CC(C)(C)C; [CH2]C(CCc1ccccc1)CC(C)(C)C + [H]; 100.9
isopropyl: CC(C)CC(C)CC(C)(C)C; [CH2]C(CC(C)C)CC(C)(C)C + [H]; 101.0
chloro: CC(CCl)CC(C)(C)C; [CH2]C(CCl)CC(C)(C)C + [H]; 101.0
bromo: CC(CBr)CC(C)(C)C; [CH2]C(CBr)CC(C)(C)C + [H]; 101.0
methyl: CCC(C)CC(C)(C)C; [CH2]C(CC)CC(C)(C)C + [H]; 101.0
carbamoyl: CC(CC(N)=O)CC(C)(C)C; [CH2]C(CC(N)=O)CC(C)(C)C + [H]; 101.1
ethyl: CCCC(C)CC(C)(C)C; [CH2]C(CCC)CC(C)(C)C + [H]; 101.1
carboxy: CC(CC(=O)O)CC(C)(C)C; [CH2]C(CC(=O)O)CC(C)(C)C + [H]; 101.1
methylthio: CSCC(C)CC(C)(C)C; [CH2]C(CSC)CC(C)(C)C + [H]; 101.1
fluoro: CC(CF)CC(C)(C)C; [CH2]C(CF)CC(C)(C)C + [H]; 101.1
cyclopropyl: CC(CC1CC1)CC(C)(C)C; [CH2]C(CC1CC1)CC(C)(C)C + [H]; 101.2
dimethylamino: CC(CN(C)C)CC(C)(C)C; [CH2]C(CN(C)C)CC(C)(C)C + [H]; 101.3
acetoxy: CC(=O)OCC(C)CC(C)(C)C; [CH2]C(COC(C)=O)CC(C)(C)C + [H]; 101.4
nitro: CC(C[N+](=O)[O-])CC(C)(C)C; [CH2]C(C[N+](=O)[O-])CC(C)(C)C + [H]; 101.5
methoxycarbonyl: COC(=O)CC(C)CC(C)(C)C; [CH2]C(CC(=O)OC)CC(C)(C)C + [H]; 101.5
hydroxymethyl: CC(CCO)CC(C)(C)C; [CH2]C(CCO)CC(C)(C)C + [H]; 101.6
vinyl: C=CCC(C)CC(C)(C)C; [CH2]C(CC=C)CC(C)(C)C + [H]; 101.8

methylthio: CSCCC(C)C#N; CSC[CH]C(C)C#N + [H]; 99.3
benzyl: CC(C#N)CCCc1ccccc1; CC(C#N)[CH]CCc1ccccc1 + [H]; 99.4
methylsulfonyl: CC(C#N)CCS(C)(=O)=O; CC(C#N)[CH]CS(C)(=O)=O + [H]; 99.4
hydroxymethyl: CC(C#N)CCCO; CC(C#N)[CH]CCO + [H]; 99.4
mercapto: CC(C#N)CCS; CC(C#N)[CH]CS + [H]; 99.4
tert-butyl: CC(C#N)CCC(C)(C)C; CC(C#N)[CH]CC(C)(C)C + [H]; 99.8
cyclopropyl: CC(C#N)CCC1CC1; CC(C#N)[CH]CC1CC1 + [H]; 99.9
H: CCC(C)C#N; C[CH]C(C)C#N + [H]; 100.2
dimethylamino: CC(C#N)CCN(C)C; CC(C#N)[CH]CN(C)C + [H]; 100.2
ethyl: CCCCC(C)C#N; CCC[CH]C(C)C#N + [H]; 100.4
methyl: CCCC(C)C#N; CC[CH]C(C)C#N + [H]; 100.4
phenyl: CC(C#N)CCc1ccccc1; CC(C#N)[CH]Cc1ccccc1 + [H]; 100.9
acetyl: CC(=O)CCC(C)C#N; CC(=O)C[CH]C(C)C#N + [H]; 100.9
formyl: CC(C#N)CCC=O; CC(C#N)[CH]CC=O + [H]; 101.0
acetamido: CC(=O)NCCC(C)C#N; CC(=O)NC[CH]C(C)C#N + [H]; 101.0
amino: CC(C#N)CCN; CC(C#N)[CH]CN + [H]; 101.0
methoxy: COCCC(C)C#N; COC[CH]C(C)C#N + [H]; 101.9
hydroxy: CC(C#N)CCO; CC(C#N)[CH]CO + [H]; 101.9
fluoro: CC(C#N)CCF; CC(C#N)[CH]CF + [H]; 102.1
cyano: CC(C#N)CCC#N; CC(C#N)[CH]CC#N + [H]; 102.2

Proton affinity:

substituent: molecule; product; proton affinity (kcal/mol)
fluoro: O=Cc1cccc(S(=O)(=O)NCF)c1; O=Cc1cccc(S(=O)(=[OH+])NCF)c1; 187.9
cyano: N#CCNS(=O)(=O)c1cccc(C=O)c1; N#CCNS(=O)(=[OH+])c1cccc(C=O)c1; 188.2
trifluoromethyl: O=Cc1cccc(S(=O)(=O)NCC(F)(F)F)c1; O=Cc1cccc(S(=O)(=[OH+])NCC(F)(F)F)c1; 188.5
chloro: O=Cc1cccc(S(=O)(=O)NCCl)c1; O=Cc1cccc(S(=O)(=[OH+])NCCl)c1; 188.8
nitro: O=Cc1cccc(S(=O)(=O)NC[N+](=O)[O-])c1; O=Cc1cccc(S(=O)(=[OH+])NC[N+](=O)[O-])c1; 188.9
ethynyl: C#CCNS(=O)(=O)c1cccc(C=O)c1; C#CCNS(=O)(=[OH+])c1cccc(C=O)c1; 192.5
mercapto: O=Cc1cccc(S(=O)(=O)NCS)c1; O=Cc1cccc(S(=O)(=[OH+])NCS)c1; 193.1
methyl: CCNS(=O)(=O)c1cccc(C=O)c1; CCNS(=O)(=[OH+])c1cccc(C=O)c1; 196.0
ethyl: CCCNS(=O)(=O)c1cccc(C=O)c1; CCCNS(=O)(=[OH+])c1cccc(C=O)c1; 196.3
vinyl: C=CCNS(=O)(=O)c1cccc(C=O)c1; C=CCNS(=O)(=[OH+])c1cccc(C=O)c1; 196.4
cyclopropyl: O=Cc1cccc(S(=O)(=O)NCC2CC2)c1; O=Cc1cccc(S(=O)(=[OH+])NCC2CC2)c1; 196.9
isopropyl: CC(C)CNS(=O)(=O)c1cccc(C=O)c1; CC(C)CNS(=O)(=[OH+])c1cccc(C=O)c1; 197.4
tert-butyl: CC(C)(C)CNS(=O)(=O)c1cccc(C=O)c1; CC(C)(C)CNS(=O)(=[OH+])c1cccc(C=O)c1; 198.0
methylthio: CSCNS(=O)(=O)c1cccc(C=O)c1; CSCNS(=O)(=[OH+])c1cccc(C=O)c1; 199.0
formyl: O=CCNS(=O)(=O)c1cccc(C=O)c1; O=CCNS(=O)(=[OH+])c1cccc(C=O)c1; 199.5
methoxy: COCNS(=O)(=O)c1cccc(C=O)c1; COCNS(=O)(=[OH+])c1cccc(C=O)c1; 200.5
carboxy: O=Cc1cccc(S(=O)(=O)NCC(=O)O)c1; O=Cc1cccc(S(=O)(=[OH+])NCC(=O)O)c1; 202.2
methoxycarbonyl: COC(=O)CNS(=O)(=O)c1cccc(C=O)c1; COC(=O)CNS(=O)(=[OH+])c1cccc(C=O)c1; 202.8
acetyl: CC(=O)CNS(=O)(=O)c1cccc(C=O)c1; CC(=O)CNS(=O)(=[OH+])c1cccc(C=O)c1; 203.2
hydroxymethyl: O=Cc1cccc(S(=O)(=O)NCCO)c1; O=Cc1cccc(S(=O)(=[OH+])NCCO)c1; 206.4